Enthalpies of homolysis of C#Cc1ccc2c(S(C)(=O)=O)c[nH]c2c1 (calculated, gas phase, 298.15 K, ±0.03 eV)

bond	radicals formed	enthalpy of homolysis (eV)
C-C	[C]#C + CS(=O)(=O)c1c[nH]c2c[c]ccc12	6.078
C-S	C#Cc1ccc2[c]c[nH]c2c1 + C[S](=O)=O	3.982
C-S	C#Cc1ccc2c([S](=O)=O)c[nH]c2c1 + [CH3]	3.141
C-H	[C]#Cc1ccc2c(S(C)(=O)=O)c[nH]c2c1 + [H]	5.626
C-H	C#Cc1[c]cc2c(S(C)(=O)=O)c[nH]c2c1 + [H]	4.966
C-H	C#Cc1c[c]c2c(S(C)(=O)=O)c[nH]c2c1 + [H]	4.974
C-H	C#Cc1ccc2c(S([CH2])(=O)=O)c[nH]c2c1 + [H]	4.509
C-H	C#Cc1ccc2c(S(C)(=O)=O)[c][nH]c2c1 + [H]	5.272
N-H	C#Cc1ccc2c(c1)[N]C=C2S(C)(=O)=O + [H]	4.155
C-H	C#Cc1[c]c2[nH]cc(S(C)(=O)=O)c2cc1 + [H]	4.991